**Computed geometry and vibrations (isolated molecules, Å, at the energy minimum)**

C1CN[C@@H]2[C@@H](C1)CO[C@@H]1CSCO[C@@H]21, C10H17NO2S:

Vibrational wavenumbers, cm⁻¹: 70, 86, 154, 176, 183, 270, 277, 306, 327, 337, 382, 403, 414, 435, 451, 499, 518, 554, 585, 643, 727, 764, 786, 855, 870, 879, 900, 916, 963, 977, 997, 1015, 1021, 1048, 1072, 1100, 1122, 1133, 1142, 1147, 1163, 1166, 1175, 1197, 1225, 1238, 1252, 1264, 1276, 1292, 1315, 1321, 1329, 1341, 1352, 1366, 1374, 1384, 1391, 1396, 1401, 1412, 1427, 1476, 1483, 1483, 1490, 1499, 1502, 1507, 2947, 2978, 2991, 2996, 3006, 3007, 3016, 3021, 3028, 3052, 3067, 3077, 3092, 3100, 3123, 3136, 3488
Zero-point energy: 7.385 eV
Entropy at 298.15 K (vibrations below 60 cm^-1 counted as 60): 445.5 J/(mol K)
Rotational constants (GHz): 1.311, 0.403, 0.321

31
C1CN[C@@H]2[C@@H](C1)CO[C@@H]1CSCO[C@@H]21 C10H17NO2S
C 0.026 -3.026 -1.150
H -0.935 -1.341 2.596
H 1.819 -2.033 -1.807
H 0.460 -4.016 -1.300
O 0.729 2.052 -0.927
N 0.306 -0.626 -1.815
H -0.551 3.118 2.646
C -0.045 1.515 1.310
H -1.136 1.267 -0.523
H -1.650 2.938 1.272
H 1.005 1.478 1.631
H 0.861 3.952 -1.588
O -0.818 0.601 2.065
S 0.361 4.153 0.717
C 0.379 -0.251 -0.411
C 0.101 -2.624 0.320
C -0.324 -0.723 1.940
C 0.748 -2.001 -2.024
H 0.716 -0.766 2.293
H -1.022 -3.082 -1.457
C -0.605 2.896 1.582
H 0.629 -2.242 -3.079
H 1.141 -2.680 0.659
H -0.797 3.392 -1.240
H -1.458 -1.155 0.201
C -0.405 -1.199 0.504
C -0.092 1.171 -0.183
H 1.439 -0.294 -0.126
H -0.475 -3.315 0.940
C 0.247 3.367 -0.909
H -0.652 -0.526 -2.135

CP(C)/C=C/C=C/C=C/C(C)(C)C, C12H21P:

Vibrational wavenumbers, cm⁻¹: 22, 39, 46, 55, 118, 128, 155, 174, 197, 211, 213, 236, 239, 265, 285, 289, 309, 322, 344, 348, 379, 397, 460, 483, 518, 580, 688, 721, 777, 786, 804, 830, 851, 889, 900, 929, 946, 947, 953, 961, 962, 967, 996, 1030, 1049, 1050, 1149, 1158, 1190, 1239, 1243, 1276, 1309, 1313, 1316, 1325, 1329, 1334, 1358, 1397, 1401, 1427, 1466, 1467, 1476, 1482, 1486, 1491, 1494, 1510, 1510, 1526, 1616, 1670, 1692, 3023, 3024, 3026, 3026, 3032, 3090, 3101, 3104, 3107, 3109, 3110, 3111, 3111, 3112, 3113, 3129, 3130, 3136, 3139, 3147, 3163
Zero-point energy: 8.092 eV
Entropy at 298.15 K (vibrations below 60 cm^-1 counted as 60): 550.0 J/(mol K)
Rotational constants (GHz): 2.423, 0.151, 0.150

34
CP(C)/C=C/C=C/C=C/C(C)(C)C C12H21P
H -3.972 3.195 0.852
C -3.031 3.440 -1.711
H -1.555 -0.101 -1.028
C -1.212 0.688 -0.367
C 0.035 0.458 0.330
C -3.708 1.043 -1.835
C 0.782 -0.656 0.195
H 0.381 1.243 0.996
C 2.810 -1.948 0.762
C 2.032 -0.859 0.894
C -1.931 1.812 -0.228
C -3.230 2.151 -0.905
H -4.652 1.332 -2.297
P 4.372 -2.126 1.658
H -2.286 3.295 -2.494
H -3.870 0.112 -1.292
H -5.232 2.699 -0.282
C 4.124 -3.810 2.359
H 5.050 -3.403 -0.338
H -2.694 4.253 -1.067
C -4.287 2.401 0.175
H 5.062 -4.160 2.789
H 2.491 -2.745 0.091
H -3.969 3.743 -2.178
H -4.459 1.500 0.765
H -2.987 0.856 -2.632
H 5.609 -1.719 -0.394
H 3.380 -3.767 3.152
H 2.352 -0.066 1.564
H 6.439 -2.887 0.637
H -1.550 2.579 0.445
H 3.796 -4.522 1.600
H 0.447 -1.446 -0.470
C 5.465 -2.584 0.251

O[SiH2]CC(F)(F)F, C2H5F3OSi:

Vibrational wavenumbers, cm⁻¹: 36, 91, 148, 228, 282, 355, 363, 515, 537, 551, 669, 714, 737, 812, 852, 862, 926, 942, 983, 1069, 1149, 1253, 1285, 1325, 1455, 2264, 2294, 3065, 3123, 3902
Zero-point energy: 2.033 eV
Entropy at 298.15 K (vibrations below 60 cm^-1 counted as 60): 372.3 J/(mol K)
Rotational constants (GHz): 4.014, 1.324, 1.237

12
O[SiH2]CC(F)(F)F C2H5F3OSi
H -1.856 -0.208 -1.124
H 1.618 -0.363 -0.063
H -1.142 -1.541 1.384
C 0.749 0.200 -0.402
C 0.452 1.246 0.626
O -0.954 -1.959 0.545
F -0.526 2.073 0.233
H 1.024 0.714 -1.324
Si -0.668 -0.992 -0.741
H -0.256 -1.875 -1.839
F 0.047 0.696 1.790
F 1.513 2.009 0.915

CN(/C=C/CO)CN, C5H12N2O:

Vibrational wavenumbers, cm⁻¹: 64, 79, 120, 153, 192, 250, 301, 316, 323, 366, 437, 492, 507, 606, 811, 820, 889, 906, 946, 979, 1036, 1085, 1101, 1131, 1151, 1191, 1204, 1256, 1321, 1339, 1375, 1383, 1405, 1424, 1432, 1460, 1494, 1495, 1516, 1526, 1669, 1702, 2985, 3009, 3066, 3084, 3094, 3119, 3129, 3142, 3186, 3509, 3598, 3833
Zero-point energy: 4.836 eV
Entropy at 298.15 K (vibrations below 60 cm^-1 counted as 60): 403.2 J/(mol K)
Rotational constants (GHz): 4.509, 0.866, 0.800

20
CN(/C=C/CO)CN C5H12N2O
H -0.298 -2.158 -2.118
C 0.305 1.189 0.800
C -0.357 2.362 1.439
H -1.575 -2.059 0.505
N 0.200 -0.567 -0.898
H 1.570 -1.432 0.476
H 2.233 -0.214 -0.621
N -1.179 -2.541 -0.291
H 1.818 -1.814 -1.243
H 0.329 3.603 0.118
C -0.747 -1.595 -1.301
H -0.406 -3.099 0.045
C 1.521 -1.034 -0.545
H -1.346 0.712 -0.401
O 0.246 3.603 1.073
C -0.319 0.468 -0.147
H -0.271 2.321 2.523
H -1.423 2.365 1.188
H -1.628 -1.085 -1.688
H 1.327 0.976 1.087

O=[N+]([O-])c1cnc(C#Cc2ccccc2)c(CO)c1, C14H10N2O3:

Vibrational wavenumbers, cm⁻¹: 15, 29, 30, 42, 81, 97, 121, 151, 173, 200, 220, 234, 281, 333, 382, 406, 409, 418, 452, 501, 518, 531, 558, 568, 606, 629, 632, 700, 724, 747, 770, 778, 814, 857, 857, 937, 954, 966, 967, 990, 1009, 1016, 1048, 1049, 1078, 1099, 1120, 1162, 1175, 1195, 1204, 1213, 1268, 1276, 1288, 1310, 1340, 1353, 1384, 1427, 1471, 1475, 1478, 1511, 1533, 1577, 1620, 1625, 1643, 1648, 2277, 3008, 3044, 3186, 3192, 3200, 3207, 3214, 3221, 3246, 3867
Zero-point energy: 5.823 eV
Entropy at 298.15 K (vibrations below 60 cm^-1 counted as 60): 547.5 J/(mol K)
Rotational constants (GHz): 1.036, 0.140, 0.124

29
O=[N+]([O-])c1cnc(C#Cc2ccccc2)c(CO)c1 C14H10N2O3
C 2.146 -0.033 0.930
O 3.479 0.073 1.389
C -2.352 -1.210 0.622
C -1.268 -0.463 0.071
H -3.776 -0.497 -0.815
C 1.989 0.828 -0.288
H 1.895 -1.066 0.672
H 1.434 0.297 1.693
C -0.365 0.182 -0.414
C 3.047 1.553 -0.810
C 0.743 0.920 -0.932
H -3.046 -3.375 3.140
N 3.888 3.109 -2.519
O 4.990 3.024 -1.999
H 3.579 -0.487 2.159
H -5.295 -3.225 2.121
H 1.361 2.975 -3.385
H -1.165 -2.087 2.181
C -3.208 -2.747 2.276
C 1.541 2.368 -2.511
C 2.801 2.324 -1.932
N 0.519 1.673 -2.021
H -5.660 -1.785 0.143
C -3.626 -1.128 0.048
C -4.678 -1.853 0.589
C -2.150 -2.026 1.741
O 3.622 3.799 -3.493
C -4.473 -2.662 1.702
H 4.026 1.520 -0.359

NC[C@@H]1CC[C@@H](C(F)(F)F)C1, C7H12F3N:

Vibrational wavenumbers, cm⁻¹: 36, 67, 112, 129, 198, 224, 247, 254, 330, 399, 425, 438, 520, 553, 585, 656, 669, 792, 829, 852, 890, 932, 954, 958, 1004, 1030, 1037, 1094, 1107, 1131, 1133, 1167, 1198, 1209, 1242, 1276, 1284, 1305, 1313, 1322, 1332, 1350, 1366, 1396, 1426, 1437, 1493, 1499, 1512, 1521, 1660, 2978, 3004, 3028, 3052, 3058, 3064, 3089, 3101, 3125, 3133, 3500, 3588
Zero-point energy: 5.245 eV
Entropy at 298.15 K (vibrations below 60 cm^-1 counted as 60): 428.6 J/(mol K)
Rotational constants (GHz): 2.002, 0.650, 0.560

23
NC[C@@H]1CC[C@@H](C(F)(F)F)C1 C7H12F3N
H -0.093 1.310 0.658
H 2.524 -0.220 0.828
N 2.494 1.711 0.065
H 0.496 -1.560 1.466
C -0.164 -0.689 1.415
H -1.841 -2.007 0.866
C 1.932 0.691 0.948
H 1.151 -0.851 -1.062
H -0.896 -1.902 -1.302
F -3.242 -0.829 -1.595
H 1.970 0.962 2.011
F -2.240 1.054 -1.286
H -0.374 -0.370 2.435
H 3.464 1.884 0.292
F -1.719 -0.178 -2.974
H -2.201 -0.288 0.848
H 0.382 0.620 -1.619
C 0.498 0.391 0.564
C -2.051 -0.217 -1.676
C 0.337 -0.154 -0.857
C -1.430 -1.028 0.630
C -1.006 -0.917 -0.852
H 2.006 2.588 0.197